Computed reaction enthalpies from bond strengths (gas phase, 298.15 K, bond dissociation enthalpies in kcal/mol, from a machine-learned potential, ±0.6 kcal/mol)

CC(=O)c1cccc(OCCl)c1 + CCl (chloromethane) → C (methane) + O=C(CCl)c1cccc(OCCl)c1; broken H-C in CC(=O)c1cccc(OCCl)c1 96.9, C-Cl in CCl (chloromethane) 83.6; formed H-C in C (methane) 104.7, C-Cl in O=C(CCl)c1cccc(OCCl)c1 75.8; ΔH 180.5 - 180.5 = 0.0 kcal/mol

CC(=O)c1cccc(OCN)c1 + O (water) → CC(=O)O (acetic acid) + NCOc1ccccc1; broken C-C in CC(=O)c1cccc(OCN)c1 98.2, O-H in O (water) 118.6; formed C-O in CC(=O)O (acetic acid) 109.3, C-H in NCOc1ccccc1 112.4; ΔH 216.8 - 221.7 = -4.9 kcal/mol

CC(C)(C)COc1cccc(Br)c1 + Cl (hydrogen chloride) → CC(C)(CCl)COc1cccc(Br)c1 + [H][H] (hydrogen); broken C-H in CC(C)(C)COc1cccc(Br)c1 102.7, Cl-H in Cl (hydrogen chloride) 103.0; formed C-Cl in CC(C)(CCl)COc1cccc(Br)c1 86.3, H-H in [H][H] (hydrogen) 104.1; ΔH 205.7 - 190.4 = 15.3 kcal/mol